Distorted molecules, calculated positions (Å) and forces (eV/Å, ±0.009). Atoms in the order of the SMILES, hydrogens last

COBCc1ccc(OC)cc1

Energy above the relaxed shape: 8.343 eV

C1: at (-0.683, -1.430, -4.168); force (-3.390, 4.330, 7.283)
O2: at (0.340, -1.419, -3.025); force (-4.076, -2.010, 0.122)
B3: at (-0.167, -2.058, -1.785); force (10.466, 4.207, -3.407)
C4: at (1.216, -1.937, -0.796); force (-16.160, -5.079, 7.069)
C5: at (0.717, -0.792, 0.093); force (-0.948, 0.397, 2.088)
C6: at (0.924, 0.468, -0.310); force (4.259, 3.767, -3.470)
C7: at (0.848, 1.647, 0.473); force (-1.613, 2.404, -0.566)
C8: at (0.098, 1.554, 1.678); force (2.438, 0.111, -1.210)
O9: at (-0.096, 2.756, 2.310); force (-1.130, -1.625, 1.369)
C10: at (-0.939, 2.615, 3.531); force (10.165, 6.688, 2.732)
C11: at (-0.192, 0.182, 2.187); force (-2.201, 11.185, 4.221)
C12: at (0.013, -0.763, 1.427); force (4.587, -3.906, -8.753)
H13: at (-1.700, -1.867, -3.834); force (1.504, 0.716, 0.077)
H14: at (-0.935, -0.411, -4.506); force (0.705, -0.453, 0.134)
H15: at (-0.422, -2.030, -4.842); force (2.897, -4.433, -5.643)
H16: at (-1.151, -2.231, -1.532); force (-5.394, -1.376, 1.235)
H17: at (0.875, -2.991, -0.050); force (2.181, 2.657, -2.010)
H18: at (2.041, -1.772, -1.111); force (10.244, 1.244, -4.057)
H19: at (1.590, 0.784, -1.314); force (-1.996, -1.627, 2.231)
H20: at (1.165, 2.804, -0.111); force (-1.118, -3.795, 2.268)
H21: at (-1.749, 2.241, 3.269); force (-7.567, -3.298, -1.829)
H22: at (-0.954, 3.816, 3.832); force (-0.571, -3.425, -0.384)
H23: at (-0.320, 2.053, 4.339); force (-1.389, 0.841, -1.338)
H24: at (-0.834, 0.245, 3.070); force (0.402, -1.009, -0.173)
H25: at (-0.343, -1.608, 1.667); force (-2.296, -6.513, 2.013)

Bond to hydrogen, length, relaxed length, force on H away from its neighbour:
C1–H13 1.156 1.089 -1.571
C1–H14 1.103 1.087 -0.621
C1–H15 0.939 1.088 7.685
B3–H16 1.031 1.200 5.684
C4–H17 1.336 1.091 -3.776
C4–H18 0.898 1.091 11.058
C6–H19 1.246 1.083 -3.278
C7–H20 1.334 1.081 -4.549
C10–H21 0.930 1.091 8.434
C10–H22 1.238 1.085 -3.408
C10–H23 1.163 1.092 -2.076
C11–H24 1.094 1.079 -0.434
C12–H25 0.948 1.082 7.179

CN(C)C(=O)C(=O)[SiH3]

Energy above the relaxed shape: 0.252 eV

C1: at (-0.318, 1.916, 0.617); force (1.871, -0.047, -1.520)
N2: at (0.559, 0.899, -0.066); force (-0.767, 1.655, 1.054)
C3: at (1.896, 1.374, -0.397); force (0.341, -2.098, 0.850)
C4: at (0.193, -0.352, -0.313); force (0.330, -0.242, -0.663)
O5: at (0.936, -1.190, -0.843); force (-0.584, 0.030, 0.374)
C6: at (-1.235, -0.845, -0.034); force (-0.284, -0.748, 0.158)
O7: at (-2.251, -0.172, -0.017); force (0.638, -0.123, -0.081)
Si8: at (-1.240, -2.798, 0.089); force (0.296, 0.326, -2.014)
H9: at (-0.514, 2.692, -0.131); force (-0.084, -0.011, 0.305)
H10: at (0.271, 2.343, 1.425); force (-0.136, 0.019, 0.145)
H11: at (-1.233, 1.507, 0.940); force (-0.758, -0.502, 0.383)
H12: at (1.864, 2.184, -1.051); force (-0.275, 1.445, -1.055)
H13: at (2.404, 0.539, -0.905); force (-0.063, 0.426, 0.375)
H14: at (2.441, 1.668, 0.511); force (-0.167, -0.169, -0.207)
H15: at (-2.556, -3.144, 0.555); force (-0.610, -0.191, 0.382)
H16: at (-1.091, -3.370, -1.348); force (-0.052, 0.413, 1.207)
H17: at (-0.191, -3.249, 0.977); force (0.305, -0.182, 0.308)

Bond to hydrogen, length, relaxed length, force on H away from its neighbour:
C1–H9 1.095 1.091 -0.201
C1–H10 1.087 1.090 0.042
C1–H11 1.053 1.081 0.971
C3–H12 1.042 1.090 1.795
C3–H13 1.102 1.083 -0.525
C3–H14 1.099 1.090 -0.299
Si8–H15 1.438 1.475 0.728
Si8–H16 1.554 1.470 -1.273
Si8–H17 1.446 1.471 0.467